## Isomers, computed (isolated molecules, 298.15 K, ±0.2 kcal/mol)

### C13H16N4OS2

| isomer | relative enthalpy (kcal/mol) |
| --- | --- |
| c1cc(S[C@@H]2OCS[C@H]3NCCC[C@H]32)c2n[nH]nc2c1 | 0.0 |
| c1cc(S[C@@H]2OCS[C@@H]3NCCC[C@H]32)c2n[nH]nc2c1 | 1.7 |
| c1cc(S[C@@H]2OCS[C@@H]3NCCC[C@@H]32)c2n[nH]nc2c1 | 3.8 |
| c1cc(S[C@@H]2OCS[C@H]3NCCC[C@@H]32)c2n[nH]nc2c1 | 5.7 |

### C3H8N2Si

| isomer | relative enthalpy (kcal/mol) |
| --- | --- |
| N/C=C\C=N\[SiH3] | 0.0 |
| N/C=C/C=N/[SiH3] | 4.5 |
| N/C=C/C=N\[SiH3] | 7.1 |
| N/C=C\C=N/[SiH3] | 9.2 |

### C5H5F3O4

| isomer | relative enthalpy (kcal/mol) |
| --- | --- |
| CC(=O)O[C@@H]1O[C@H]1OC(F)(F)F | 0.0 |
| CC(=O)O[C@@H]1O[C@@H]1OC(F)(F)F | 1.3 |